Calculated electron affinities of radicals (gas phase, 298.15 K, ±0.5 kcal/mol):

radical,anion,electron affinity (kcal/mol)
[CH2]C(=O)NCNC(=O)CON=O,[CH2-]C(=O)NCNC(=O)CON=O,47.9
CC(=O)[N]CNC(=O)CON=O,CC(=O)[N-]CNC(=O)CON=O,77.3
CC(=O)NC[N]C(=O)CON=O,CC(=O)NC[N-]C(=O)CON=O,83.7